Calculated deprotonation enthalpies of NC(=O)CN=CCF (gas phase, 298.15 K, machine-learned potential, ±1.9 kJ/mol)

ion formed	atom	deprotonation enthalpy (kJ/mol)
NC(=O)[CH-]N=CCF	C	1464
[NH-]C(=O)CN=CCF	N	1491